# Geometry and vibrations, computed (gas phase, Å, at the energy minimum)

## F[C@@]12CCCC[C@H](Nc3ccn[nH]3)[C@@H]1SCCC2, C13H20FN3S

38
F[C@@]12CCCC[C@H](Nc3ccn[nH]3)[C@@H]1SCCC2 C13H20FN3S
F 0.12 -1.37 1.61
C -0.90 -0.82 0.78
C -1.83 -0.04 1.70
C -1.25 1.21 2.37
C -1.10 2.39 1.41
C 0.19 2.40 0.57
C 0.81 1.04 0.28
N 1.96 1.25 -0.59
C 2.78 0.17 -0.85
C 3.65 -0.07 -1.90
C 4.25 -1.30 -1.59
N 3.81 -1.81 -0.44
N 2.92 -0.88 -0.01
C -0.15 -0.02 -0.28
S -1.27 0.67 -1.53
C -1.95 -0.90 -2.09
C -2.59 -1.68 -0.95
C -1.60 -2.02 0.16
H -2.14 -0.75 2.47
H -2.72 0.24 1.14
H -0.31 0.98 2.87
H -1.95 1.50 3.15
H -1.13 3.32 1.97
H -1.96 2.40 0.74
H 0.00 2.91 -0.37
H 0.96 2.98 1.08
H 1.19 0.64 1.22
H 1.71 1.74 -1.43
H 3.82 0.56 -2.76
H 5.00 -1.84 -2.15
H 2.38 -1.08 0.82
H 0.46 -0.76 -0.81
H -1.14 -1.48 -2.55
H -2.67 -0.66 -2.86
H -3.01 -2.60 -1.34
H -3.42 -1.09 -0.55
H -2.10 -2.58 0.95
H -0.81 -2.67 -0.25

Harmonic vibrations (cm^-1): 32, 59, 64, 113, 119, 147, 166, 180, 212, 251, 266, 293, 318, 334, 354, 363, 387, 410, 429, 454, 500, 508, 523, 559, 566, 661, 668, 701, 702, 736, 750, 767, 798, 807, 839, 857, 888, 897, 910, 926, 930, 942, 967, 1016, 1024, 1040, 1045, 1057, 1066, 1099, 1101, 1115, 1132, 1139, 1146, 1183, 1198, 1212, 1231, 1251, 1261, 1264, 1290, 1294, 1318, 1329, 1342, 1351, 1358, 1367, 1374, 1382, 1386, 1390, 1400, 1408, 1424, 1452, 1470, 1471, 1490, 1492, 1499, 1500, 1507, 1511, 1556, 1634, 3028, 3032, 3037, 3038, 3040, 3043, 3044, 3046, 3068, 3079, 3081, 3083, 3092, 3094, 3098, 3112, 3249, 3271, 3568, 3658
Zero-point energy: 205.4 kcal/mol
Entropy at 298.15 K (vibrations below 60 cm^-1 counted as 60): 528.8 J/(mol K)
Rotational constants (GHz): 0.561, 0.302, 0.277

## F[C@@]12CCCC[C@H](Nc3ccn[nH]3)[C@H]1SCCC2, C13H20FN3S

38
F[C@@]12CCCC[C@H](Nc3ccn[nH]3)[C@H]1SCCC2 C13H20FN3S
F -1.11 -2.35 -0.06
C -0.44 -1.32 -0.75
C -1.46 -0.52 -1.56
C -2.87 -0.44 -0.97
C -2.93 -0.02 0.50
C -1.83 0.94 0.93
C -0.55 0.23 1.38
N 0.26 1.17 2.18
C 0.99 2.12 1.45
C 0.60 3.32 0.88
C 1.78 3.82 0.28
N 2.82 3.01 0.47
N 2.31 1.99 1.18
C 0.29 -0.44 0.28
S 1.60 -1.35 1.17
C 2.53 -2.02 -0.22
C 1.62 -2.84 -1.12
C 0.52 -1.99 -1.73
H -1.54 -0.97 -2.55
H -1.05 0.48 -1.71
H -3.42 0.27 -1.58
H -3.36 -1.40 -1.09
H -3.90 0.45 0.68
H -2.89 -0.90 1.13
H -2.16 1.51 1.79
H -1.61 1.67 0.14
H -0.86 -0.55 2.08
H 0.88 0.66 2.79
H -0.37 3.77 0.92
H 1.91 4.74 -0.26
H 2.87 1.18 1.39
H 0.78 0.35 -0.30
H 3.00 -1.20 -0.77
H 3.32 -2.63 0.23
H 1.19 -3.66 -0.54
H 2.22 -3.28 -1.92
H 0.97 -1.20 -2.34
H -0.09 -2.60 -2.39

Harmonic vibrations (cm^-1): 35, 52, 69, 91, 106, 132, 177, 212, 214, 237, 268, 284, 287, 320, 341, 362, 394, 420, 441, 468, 504, 529, 546, 581, 638, 655, 689, 703, 708, 740, 773, 790, 800, 820, 845, 852, 891, 898, 920, 930, 948, 950, 963, 998, 1024, 1035, 1051, 1070, 1078, 1081, 1108, 1117, 1124, 1129, 1152, 1163, 1189, 1204, 1227, 1239, 1250, 1260, 1274, 1283, 1307, 1323, 1326, 1336, 1355, 1365, 1375, 1388, 1391, 1396, 1397, 1405, 1412, 1442, 1467, 1469, 1479, 1490, 1490, 1495, 1510, 1514, 1542, 1626, 3018, 3026, 3035, 3036, 3040, 3041, 3043, 3048, 3054, 3074, 3082, 3086, 3094, 3096, 3100, 3109, 3250, 3277, 3556, 3644
Zero-point energy: 205.4 kcal/mol
Entropy at 298.15 K (vibrations below 60 cm^-1 counted as 60): 529.8 J/(mol K)
Rotational constants (GHz): 0.527, 0.346, 0.259

## O=C(CBr)c1cccc(Cl)c1, C8H6BrClO

17
O=C(CBr)c1cccc(Cl)c1 C8H6BrClO
O 0.23 -1.51 -2.32
C 0.23 -0.44 -1.75
C 0.46 0.82 -2.55
Br -1.21 1.80 -2.73
C 0.04 -0.34 -0.27
C -0.15 -1.53 0.44
C -0.31 -1.49 1.82
C -0.28 -0.28 2.50
C -0.10 0.90 1.78
Cl -0.07 2.41 2.61
C 0.06 0.88 0.40
H 0.77 0.55 -3.55
H 1.17 1.50 -2.09
H -0.16 -2.46 -0.10
H -0.45 -2.41 2.37
H -0.40 -0.23 3.57
H 0.19 1.82 -0.13

Harmonic vibrations (cm^-1): 30, 50, 114, 153, 168, 200, 313, 362, 408, 429, 475, 486, 552, 633, 687, 689, 757, 820, 822, 900, 915, 948, 1008, 1016, 1049, 1102, 1131, 1149, 1182, 1234, 1291, 1322, 1341, 1449, 1474, 1515, 1620, 1641, 1741, 3112, 3195, 3198, 3215, 3216, 3220
Zero-point energy: 74.8 kcal/mol
Entropy at 298.15 K (vibrations below 60 cm^-1 counted as 60): 429.7 J/(mol K)
Rotational constants (GHz): 0.982, 0.414, 0.309

## COc1nscc1C(=O)c1cc(CO[C@@H]2CCCNCC2)on1, C15H19N3O4S

42
COc1nscc1C(=O)c1cc(CO[C@@H]2CCCNCC2)on1 C15H19N3O4S
C -7.38 -2.22 -1.70
O -6.00 -2.03 -1.40
C -5.38 -1.12 -2.15
N -6.01 -0.45 -3.08
S -4.95 0.58 -3.81
C -3.61 0.14 -2.88
C -3.98 -0.82 -1.97
C -3.12 -1.46 -0.96
O -3.56 -2.19 -0.10
C -1.64 -1.21 -0.94
C -0.76 -1.74 0.03
C 0.46 -1.28 -0.35
C 1.83 -1.41 0.21
O 2.04 -0.59 1.35
C 1.86 0.81 1.13
C 2.81 1.36 0.07
C 4.27 0.98 0.32
C 5.04 1.95 1.22
N 4.19 2.52 2.27
C 3.42 1.55 3.04
C 1.99 1.45 2.50
O 0.33 -0.53 -1.47
N -1.00 -0.49 -1.84
H -7.50 -2.55 -2.74
H -7.94 -1.30 -1.55
H -7.72 -2.99 -1.02
H -2.63 0.57 -3.01
H -1.01 -2.36 0.87
H 2.56 -1.19 -0.58
H 1.99 -2.43 0.55
H 0.83 0.98 0.78
H 2.70 2.45 0.05
H 2.50 1.00 -0.91
H 4.81 0.91 -0.62
H 4.30 -0.02 0.76
H 5.91 1.43 1.63
H 5.41 2.79 0.62
H 4.76 3.08 2.88
H 3.36 1.91 4.07
H 3.89 0.56 3.07
H 1.38 0.87 3.19
H 1.58 2.46 2.45

Harmonic vibrations (cm^-1): 7, 16, 21, 29, 55, 76, 88, 116, 128, 138, 154, 167, 179, 196, 234, 254, 269, 280, 302, 311, 333, 358, 372, 386, 405, 470, 489, 495, 518, 539, 594, 601, 628, 643, 663, 715, 727, 764, 776, 785, 794, 837, 841, 854, 863, 869, 892, 894, 910, 931, 935, 963, 989, 1010, 1017, 1026, 1035, 1053, 1055, 1086, 1105, 1119, 1139, 1162, 1185, 1194, 1197, 1218, 1219, 1240, 1245, 1274, 1284, 1294, 1304, 1338, 1367, 1372, 1376, 1399, 1406, 1409, 1410, 1413, 1425, 1431, 1465, 1471, 1484, 1485, 1492, 1496, 1505, 1507, 1508, 1510, 1512, 1523, 1575, 1640, 1714, 2959, 2997, 2998, 3036, 3044, 3049, 3052, 3056, 3056, 3080, 3092, 3093, 3096, 3118, 3135, 3178, 3261, 3294, 3561
Zero-point energy: 212.6 kcal/mol
Entropy at 298.15 K (vibrations below 60 cm^-1 counted as 60): 637.8 J/(mol K)
Rotational constants (GHz): 0.650, 0.082, 0.078

## NS(=O)(=O)[C@@H]1CCCC[C@@H]1/N=C/c1cnsc1, C10H15N3O2S2

32
NS(=O)(=O)[C@@H]1CCCC[C@@H]1/N=C/c1cnsc1 C10H15N3O2S2
N -0.94 -1.27 -2.12
S 0.64 -1.62 -1.88
O 1.40 -0.62 -2.56
O 0.78 -3.01 -2.21
C 0.99 -1.45 -0.13
C -0.03 -2.19 0.73
C 0.37 -2.10 2.20
C 0.50 -0.65 2.63
C 1.52 0.08 1.76
C 1.18 0.01 0.27
N -0.03 0.77 0.00
C 0.10 1.79 -0.75
C -1.04 2.63 -1.09
C -2.36 2.51 -0.56
N -3.26 3.35 -1.02
S -2.55 4.35 -2.12
C -1.01 3.66 -2.01
H -1.55 -2.01 -1.81
H -1.20 -0.37 -1.74
H 1.96 -1.95 -0.05
H -0.09 -3.23 0.40
H -1.01 -1.74 0.60
H -0.38 -2.62 2.81
H 1.32 -2.62 2.36
H -0.47 -0.15 2.54
H 0.80 -0.59 3.68
H 1.59 1.13 2.05
H 2.50 -0.36 1.90
H 2.02 0.42 -0.31
H 1.06 2.07 -1.18
H -2.65 1.78 0.18
H -0.17 4.00 -2.59

Harmonic vibrations (cm^-1): 27, 41, 52, 85, 106, 110, 146, 180, 203, 233, 282, 297, 306, 315, 341, 374, 402, 432, 460, 481, 496, 504, 547, 579, 641, 657, 664, 688, 742, 775, 797, 808, 829, 852, 873, 877, 912, 921, 925, 935, 988, 993, 1003, 1037, 1058, 1087, 1100, 1102, 1141, 1164, 1174, 1185, 1226, 1246, 1259, 1283, 1310, 1330, 1342, 1353, 1370, 1381, 1390, 1394, 1402, 1408, 1414, 1441, 1484, 1491, 1497, 1507, 1562, 1598, 1688, 3015, 3025, 3031, 3042, 3044, 3045, 3049, 3083, 3086, 3094, 3102, 3214, 3239, 3520, 3638
Zero-point energy: 160.9 kcal/mol
Entropy at 298.15 K (vibrations below 60 cm^-1 counted as 60): 533.7 J/(mol K)
Rotational constants (GHz): 0.628, 0.230, 0.193

## NS(=O)(=O)[C@@H]1CCCC[C@H]1/N=C/c1cnsc1, C10H15N3O2S2

32
NS(=O)(=O)[C@@H]1CCCC[C@H]1/N=C/c1cnsc1 C10H15N3O2S2
N 1.17 -2.42 0.12
S 0.23 -1.86 1.35
O -1.16 -2.04 1.03
O 0.78 -2.42 2.54
C 0.56 -0.09 1.35
C 0.24 0.46 2.74
C 0.54 1.95 2.80
C -0.24 2.71 1.72
C 0.05 2.13 0.34
C -0.26 0.63 0.28
N 0.07 0.14 -1.04
C -0.88 -0.38 -1.71
C -0.64 -0.92 -3.05
C 0.60 -0.87 -3.74
N 0.63 -1.43 -4.94
S -0.87 -2.04 -5.28
C -1.58 -1.57 -3.82
H 0.68 -2.49 -0.75
H 1.62 -3.28 0.41
H 1.62 0.00 1.14
H -0.82 0.28 2.96
H 0.82 -0.08 3.49
H 0.30 2.34 3.79
H 1.61 2.11 2.65
H 0.02 3.77 1.74
H -1.31 2.63 1.93
H 1.10 2.27 0.08
H -0.54 2.63 -0.42
H -1.32 0.47 0.51
H -1.90 -0.46 -1.32
H 1.50 -0.42 -3.35
H -2.61 -1.77 -3.58

Harmonic vibrations (cm^-1): 29, 39, 49, 78, 100, 109, 145, 155, 190, 228, 244, 280, 291, 320, 348, 354, 402, 448, 452, 474, 487, 509, 516, 568, 573, 622, 642, 670, 758, 779, 797, 807, 826, 864, 875, 886, 902, 926, 935, 962, 982, 992, 998, 1062, 1075, 1093, 1100, 1114, 1149, 1154, 1166, 1184, 1232, 1243, 1246, 1272, 1302, 1315, 1338, 1362, 1370, 1374, 1383, 1389, 1395, 1399, 1409, 1436, 1492, 1494, 1500, 1510, 1564, 1582, 1690, 2986, 3025, 3030, 3037, 3039, 3044, 3078, 3084, 3086, 3092, 3118, 3220, 3239, 3533, 3650
Zero-point energy: 160.5 kcal/mol
Entropy at 298.15 K (vibrations below 60 cm^-1 counted as 60): 540.1 J/(mol K)
Rotational constants (GHz): 0.714, 0.210, 0.178